# Computed enthalpies of isomers (isolated molecules, 298.15 K)

## C4H6FNO2 (±0.8 kJ/mol)

isomer: ΔH relative to the lowest isomer listed (kJ/mol)
- CC(=O)O/N=C\CF: 0
- CC(=O)O/N=C/CF: 2

## C12H8F3NO (±1.1 kJ/mol)

- N#Cc1ccc(/C=C/C=C\OC(F)(F)F)cc1: 0
- N#Cc1ccc(/C=C/C=C/OC(F)(F)F)cc1: 2
- N#Cc1ccc(/C=C\C=C/OC(F)(F)F)cc1: 10
- N#Cc1ccc(/C=C\C=C\OC(F)(F)F)cc1: 12

## C9H16 (±1.7 kJ/mol)

- CC(C)(C)C1=CCCC1: 0
- CC(C)C1=CCC[C@@H]1C: 1
- CC1=CCC[C@@H]1C(C)C: 1
- CC[C@@H]1CCC=C[C@H]1C: 1
- CC(C)[C@@H]1CC=CCC1: 2
- CC(C)[C@@H]1C=CCCC1: 2
- CC(C)(C)[C@@H]1C=CCC1: 8
- CC1=C[C@@H](C(C)(C)C)C1: 87
- CCC1=C[C@@H](C(C)C)C1: 97
- C/C(=C\C(C)C)C1CC1: 100
- C=C(C1CC1)C(C)(C)C: 103
- C/C=C(/C(C)C)C1CC1: 106

## C10H14O2 (±0.9 kJ/mol)

- C=C/C=C(\C(=O)[C@@H]1CO1)C(C)C: 0
- C=C/C=C(/C(=O)[C@@H]1CO1)C(C)C: 0